**Calculated conformers (isolated molecules, atoms numbered as in the SMILES, hydrogens last, from a machine-learned potential, ±0.1 kcal/mol)**

**O=C1N[C@H](c2ccncc2)[C@H]1[C@@H]1CO1**

{"conformer": "1", "shape": "N3-C4-C5-C6 156°; C4-C11-C12-C13 124°", "relative_energy_kcal_per_mol": 0.00}
{"conformer": "2", "shape": "N3-C4-C5-C6 -11°; C4-C11-C12-C13 31°", "relative_energy_kcal_per_mol": 1.61}
{"conformer": "3", "shape": "N3-C4-C5-C6 156°; C4-C11-C12-C13 -95°", "relative_energy_kcal_per_mol": 2.98}

**O=C(O)[C@H]1C(=O)OC[C@H]1c1cccs1**

{"conformer": "1", "shape": "O1-C2-O3-H15 178°; O1-C2-C4-C5 -164°; C8-C9-C10-C11 -137°; hydrogen bond O3-H···O6 1.81 Å", "relative_energy_kcal_per_mol": 0.00}
{"conformer": "2", "shape": "O1-C2-O3-H15 0°; O1-C2-C4-C5 -46°; C8-C9-C10-C11 38°", "relative_energy_kcal_per_mol": 0.63}
{"conformer": "3", "shape": "O1-C2-O3-H15 -1°; O1-C2-C4-C5 135°; C8-C9-C10-C11 29°", "relative_energy_kcal_per_mol": 1.66}
{"conformer": "4", "shape": "O1-C2-O3-H15 0°; O1-C2-C4-C5 149°; C8-C9-C10-C11 30°", "relative_energy_kcal_per_mol": 2.87}
{"conformer": "5", "shape": "O1-C2-O3-H15 168°; O1-C2-C4-C5 -122°; C8-C9-C10-C11 21°; hydrogen bond O3-H···O6 2.11 Å", "relative_energy_kcal_per_mol": 5.15}

**O=C(O)[C@H]1C(=O)OC[C@@H]1c1cccs1**

{"conformer": "1", "shape": "O1-C2-O3-H15 168°; O1-C2-C4-C5 -141°; C8-C9-C10-C11 145°; hydrogen bond O3-H···O6 1.86 Å", "relative_energy_kcal_per_mol": 0.00}
{"conformer": "2", "shape": "O1-C2-O3-H15 3°; O1-C2-C4-C5 -89°; C8-C9-C10-C11 127°", "relative_energy_kcal_per_mol": 0.71}
{"conformer": "3", "shape": "O1-C2-O3-H15 168°; O1-C2-C4-C5 -141°; C8-C9-C10-C11 -42°; hydrogen bond O3-H···O6 1.86 Å", "relative_energy_kcal_per_mol": 0.89}
{"conformer": "4", "shape": "O1-C2-O3-H15 172°; O1-C2-C4-C5 -135°; C8-C9-C10-C11 128°; hydrogen bond O3-H···O6 1.98 Å", "relative_energy_kcal_per_mol": 1.63}
{"conformer": "5", "shape": "O1-C2-O3-H15 -3°; O1-C2-C4-C5 112°; C8-C9-C10-C11 125°", "relative_energy_kcal_per_mol": 1.89}

**Cc1ccc([C@H]2C[C@@H]2O)cc1**

{"conformer": "1", "shape": "C4-C5-C6-C7 -34°; C7-C8-O9-H21 73°", "relative_energy_kcal_per_mol": 0.00}
{"conformer": "2", "shape": "C4-C5-C6-C7 52°; C7-C8-O9-H21 73°", "relative_energy_kcal_per_mol": 0.61}
{"conformer": "3", "shape": "C4-C5-C6-C7 52°; C7-C8-O9-H21 -146°", "relative_energy_kcal_per_mol": 0.79}

**C#CC/C(=C/C=C)C(=O)Br**

{"conformer": "1", "shape": "C2-C3-C4-C5 -8°; C4-C5-C6-C7 -180°; C3-C4-C8-O9 -157°", "relative_energy_kcal_per_mol": 0.00}
{"conformer": "2", "shape": "C2-C3-C4-C5 -120°; C4-C5-C6-C7 -180°; C3-C4-C8-O9 -146°", "relative_energy_kcal_per_mol": 0.80}
{"conformer": "3", "shape": "C2-C3-C4-C5 -122°; C4-C5-C6-C7 180°; C3-C4-C8-O9 46°", "relative_energy_kcal_per_mol": 2.84}
{"conformer": "4", "shape": "C2-C3-C4-C5 -98°; C4-C5-C6-C7 180°; C3-C4-C8-O9 -44°", "relative_energy_kcal_per_mol": 4.25}

**CP(C)[C@H]1C[C@H](B(O)O)S[C@H]1[Si](C)(C)C**

{"conformer": "1", "shape": "C1-P2-C4-C5 70°; C5-C6-B7-O8 -29°; C6-B7-O8-H26 -4°; C6-B7-O9-H27 177°; S10-C11-Si12-C13 -52°", "relative_energy_kcal_per_mol": 0.00}
{"conformer": "2", "shape": "C1-P2-C4-C5 -30°; C5-C6-B7-O8 159°; C6-B7-O8-H26 0°; C6-B7-O9-H27 -175°; S10-C11-Si12-C13 167°", "relative_energy_kcal_per_mol": 0.09}
{"conformer": "3", "shape": "C1-P2-C4-C5 169°; C5-C6-B7-O8 163°; C6-B7-O8-H26 175°; C6-B7-O9-H27 -177°; S10-C11-Si12-C13 70°", "relative_energy_kcal_per_mol": 1.41}
{"conformer": "4", "shape": "C1-P2-C4-C5 51°; C5-C6-B7-O8 84°; C6-B7-O8-H26 4°; C6-B7-O9-H27 -7°; S10-C11-Si12-C13 61°", "relative_energy_kcal_per_mol": 1.51}